A distorted molecule, calculated positions (Å), displacements from the relaxed shape (Å), forces (kcal/mol/Å, ±0.2) and work on the way back, half of force times distance (kcal/mol). Atoms in the order of the SMILES, hydrogens last

**O=C(O)[SiH2]OCc1ccco1**

19
positions, displacements, forces, work
O -0.490 -0.802 -2.550 -0.084 0.014 -0.136 15.1 1.7 21.9 2.1
C 0.285 0.120 -2.403 0.022 -0.070 -0.041 -22.7 16.4 -55.0 -0.3
O 0.151 1.162 -3.379 0.040 -0.033 -0.125 441.4 130.7 388.2 17.6
Si 1.718 0.382 -1.116 0.115 -0.146 -0.080 -136.6 94.2 27.2 15.8
O 1.925 -0.900 -0.318 0.050 -0.057 -0.112 -9.0 -91.7 101.0 3.3
C 0.830 -1.543 0.660 -0.032 0.026 0.164 -112.1 184.1 -306.0 20.9
C -0.165 -0.589 1.143 -0.018 0.092 0.025 -46.0 -24.8 -7.9 0.8
C -1.581 -0.393 0.757 -0.165 -0.050 -0.008 162.2 84.5 147.5 16.1
C -1.877 0.777 1.756 -0.025 0.145 0.040 -49.0 -98.8 -95.3 8.5
C -0.871 0.823 2.562 -0.059 0.011 -0.006 78.2 14.9 53.8 2.4
O 0.285 0.080 2.294 0.049 0.060 0.071 -84.8 3.5 -48.6 3.7
H -0.403 0.971 -3.842 0.187 0.046 0.022 -423.3 -149.6 -350.1 46.9
H 1.048 1.711 -0.242 -0.061 0.067 -0.031 25.3 -45.9 -27.6 1.9
H 2.781 0.799 -1.753 -0.080 -0.073 -0.046 83.2 25.8 -47.9 3.2
H 0.471 -2.364 -0.225 0.117 -0.129 -0.025 -13.2 60.9 41.8 5.2
H 1.115 -2.244 1.094 -0.259 -0.086 -0.160 142.5 -220.7 197.6 24.8
H -1.835 -0.763 -0.132 0.119 -0.025 -0.054 -41.9 -26.1 -74.0 0.2
H -2.881 1.068 1.899 -0.077 -0.062 0.139 -11.9 21.6 6.9 -0.3
H -0.769 1.392 3.429 -0.102 -0.041 -0.002 2.5 19.4 26.4 0.6

Sum of the work: 173.2 kcal/mol. Energy above the relaxed shape: 168.4 kcal/mol